# Bond lengths and angles, calculated (isolated molecules, atoms numbered as in the SMILES, hydrogens last)

## CC/C=C/[C@@H](C=O)S(C)(=O)=O

| bond | length (Å) |
| --- | --- |
| C1-C2 | 1.519 |
| C2-C3 | 1.497 |
| C3=C4 | 1.334 |
| C4-C5 | 1.494 |
| C5-C6 | 1.519 |
| C6=O7 | 1.206 |
| C5-S8 | 1.810 |
| S8-C9 | 1.764 |
| S8=O10 | 1.431 |
| S8=O11 | 1.436 |

| angle | value (degrees) |
| --- | --- |
| C1-C2-C3 | 115.2 |
| C2-C3-C4 | 125.5 |
| C3-C4-C5 | 122.5 |
| C4-C5-C6 | 114.0 |
| C4-C5-S8 | 112.3 |
| C6-C5-S8 | 106.7 |
| C5-C6-O7 | 122.5 |
| C5-S8-C9 | 103.7 |
| C5-S8-O10 | 108.0 |
| C5-S8-O11 | 106.5 |
| C9-S8-O10 | 108.7 |
| C9-S8-O11 | 108.6 |
| O10-S8-O11 | 120.1 |

## CC/C=C/[C@@H](C=O)c1ccc(F)cc1

| bond | length (Å) |
| --- | --- |
| C1-C2 | 1.519 |
| C2-C3 | 1.500 |
| C3=C4 | 1.332 |
| C4-C5 | 1.504 |
| C5-C6 | 1.519 |
| C6=O7 | 1.205 |
| C5-C8 | 1.510 |
| C8:C9 | 1.392 |
| C9:C10 | 1.392 |
| C10:C11 | 1.381 |
| C11-F12 | 1.343 |
| C11:C13 | 1.384 |
| C13:C14 | 1.389 |
| C14:C8 | 1.396 |

| angle | value (degrees) |
| --- | --- |
| C1-C2-C3 | 115.3 |
| C2-C3-C4 | 125.4 |
| C3-C4-C5 | 124.9 |
| C4-C5-C6 | 111.7 |
| C4-C5-C8 | 115.1 |
| C6-C5-C8 | 108.7 |
| C5-C6-O7 | 124.9 |
| C5-C8-C9 | 121.2 |
| C5-C8-C14 | 120.0 |
| C9-C8-C14 | 118.8 |
| C8-C9-C10 | 121.1 |
| C9-C10-C11 | 118.4 |
| C10-C11-F12 | 118.9 |
| C10-C11-C13 | 122.3 |